Bond lengths and angles, calculated (gas phase, atoms numbered as in the SMILES, hydrogens last)

c1ccc(CN[C@@H]2C[C@H]3CNCC[C@H]32)cc1

bond: length (Å)
C1:C2: 1.393
C2:C3: 1.389
C3:C4: 1.395
C4-C5: 1.509
C5-N6: 1.459
N6-C7: 1.445
C7-C8: 1.538
C8-C9: 1.546
C9-C10: 1.532
C10-N11: 1.458
N11-C12: 1.459
C12-C13: 1.527
C13-C14: 1.520
C4:C15: 1.392
C15:C16: 1.393
C16:C1: 1.389
C14-C7: 1.557
C14-C9: 1.552

angle: value (degrees)
C2-C1-C16: 119.6
C1-C2-C3: 120.3
C2-C3-C4: 120.5
C3-C4-C5: 120.4
C3-C4-C15: 118.9
C5-C4-C15: 120.7
C4-C5-N6: 111.6
C5-N6-C7: 113.5
N6-C7-C8: 116.6
N6-C7-C14: 121.6
C8-C7-C14: 88.2
C7-C8-C9: 88.2
C8-C9-C10: 112.3
C8-C9-C14: 88.1

CC(C)c1cccc(C(=O)OCC=O)c1

bond: length (Å)
C1-C2: 1.528
C2-C3: 1.527
C2-C4: 1.511
C4:C5: 1.393
C5:C6: 1.393
C6:C7: 1.386
C7:C8: 1.395
C8-C9: 1.482
C9=O10: 1.207
C9-O11: 1.351
O11-C12: 1.426
C12-C13: 1.513
C13=O14: 1.203
C8:C15: 1.393
C15:C4: 1.395

angle: value (degrees)
C1-C2-C3: 110.7
C1-C2-C4: 111.2
C3-C2-C4: 111.4
C2-C4-C5: 120.9
C2-C4-C15: 120.8
C5-C4-C15: 118.3
C4-C5-C6: 121.3
C5-C6-C7: 120.0
C6-C7-C8: 119.3
C7-C8-C9: 117.7
C7-C8-C15: 120.5
C9-C8-C15: 121.8
C8-C9-O10: 125.0
C8-C9-O11: 112.8

c1ccc(C[C@@H]2CCC[C@@H]2C2CC2)cc1

bond: length (Å)
C1:C2: 1.389
C2:C3: 1.392
C3:C4: 1.394
C4-C5: 1.503
C5-C6: 1.535
C6-C7: 1.530
C7-C8: 1.540
C8-C9: 1.545
C9-C10: 1.539
C10-C11: 1.502
C11-C12: 1.502
C12-C13: 1.506
C4:C14: 1.396
C14:C15: 1.389
C15:C1: 1.392
C10-C6: 1.538
C13-C11: 1.502

angle: value (degrees)
C2-C1-C15: 119.5
C1-C2-C3: 120.1
C2-C3-C4: 121.0
C3-C4-C5: 121.3
C3-C4-C14: 118.4
C5-C4-C14: 120.3
C4-C5-C6: 112.5
C5-C6-C7: 112.5
C5-C6-C10: 112.4
C7-C6-C10: 101.5
C6-C7-C8: 104.6
C7-C8-C9: 105.5
C8-C9-C10: 105.8
C9-C10-C11: 113.9

c1ccc(C[C@@H]2CCC[C@H]2C2CC2)cc1

bond: length (Å)
C1:C2: 1.392
C2:C3: 1.389
C3:C4: 1.396
C4-C5: 1.503
C5-C6: 1.531
C6-C7: 1.538
C7-C8: 1.525
C8-C9: 1.527
C9-C10: 1.541
C10-C11: 1.508
C11-C12: 1.501
C12-C13: 1.508
C4:C14: 1.393
C14:C15: 1.392
C15:C1: 1.389
C10-C6: 1.556
C13-C11: 1.501

angle: value (degrees)
C2-C1-C15: 119.5
C1-C2-C3: 120.1
C2-C3-C4: 120.9
C3-C4-C5: 120.3
C3-C4-C14: 118.4
C5-C4-C14: 121.3
C4-C5-C6: 113.3
C5-C6-C7: 112.0
C5-C6-C10: 114.1
C7-C6-C10: 105.7
C6-C7-C8: 104.4
C7-C8-C9: 102.0
C8-C9-C10: 104.1
C9-C10-C11: 111.3